# Bond dissociation enthalpy by substituent, computed (gas phase, 298.15 K, ±0.02 eV)

substituent	molecule	product	bond dissociation enthalpy (eV)
vinyl	C=CCC(=O)N(C)CBr	[CH2]C=C + CN([C]=O)CBr	3.143
4-cyanophenyl	CN(CBr)C(=O)Cc1ccc(C#N)cc1	CN([C]=O)CBr + [CH2]c1ccc(C#N)cc1	3.219
ethynyl	C#CCC(=O)N(C)CBr	C#C[CH2] + CN([C]=O)CBr	3.249
phenyl	CN(CBr)C(=O)Cc1ccccc1	CN([C]=O)CBr + [CH2]c1ccccc1	3.281
cyano	CN(CBr)C(=O)CC#N	CN([C]=O)CBr + [CH2]C#N	3.365
formyl	CN(CBr)C(=O)CC=O	CN([C]=O)CBr + [CH2]C=O	3.429
dimethylamino	CN(C)CC(=O)N(C)CBr	[CH2]N(C)C + CN([C]=O)CBr	3.451
methylthio	CSCC(=O)N(C)CBr	[CH2]SC + CN([C]=O)CBr	3.467
mercapto	CN(CBr)C(=O)CS	CN([C]=O)CBr + [CH2]S	3.473
amino	CN(CBr)C(=O)CN	CN([C]=O)CBr + [CH2]N	3.492
acetyl	CC(=O)CC(=O)N(C)CBr	[CH2]C(C)=O + CN([C]=O)CBr	3.547
nitro	CN(CBr)C(=O)C[N+](=O)[O-]	CN([C]=O)CBr + [CH2][N+](=O)[O-]	3.553
methoxycarbonyl	COC(=O)CC(=O)N(C)CBr	[CH2]C(=O)OC + CN([C]=O)CBr	3.557
acetamido	CC(=O)NCC(=O)N(C)CBr	[CH2]NC(C)=O + CN([C]=O)CBr	3.561
carboxy	CN(CBr)C(=O)CC(=O)O	CN([C]=O)CBr + [CH2]C(=O)O	3.562
methoxy	COCC(=O)N(C)CBr	[CH2]OC + CN([C]=O)CBr	3.576
chloro	CN(CBr)C(=O)CCl	CN([C]=O)CBr + [CH2]Cl	3.583
bromo	CN(CBr)C(=O)CBr	CN([C]=O)CBr + [CH2]Br	3.619
cyclopropyl	CN(CBr)C(=O)CC1CC1	CN([C]=O)CBr + [CH2]C1CC1	3.658
acetoxy	CC(=O)OCC(=O)N(C)CBr	[CH2]OC(C)=O + CN([C]=O)CBr	3.668
fluoro	CN(CBr)C(=O)CF	CN([C]=O)CBr + [CH2]F	3.686
carbamoyl	CN(CBr)C(=O)CC(N)=O	CN([C]=O)CBr + [CH2]C(N)=O	3.700
hydroxy	CN(CBr)C(=O)CO	CN([C]=O)CBr + [CH2]O	3.711
trifluoromethyl	CN(CBr)C(=O)CC(F)(F)F	CN([C]=O)CBr + [CH2]C(F)(F)F	3.739
tert-butyl	CN(CBr)C(=O)CC(C)(C)C	CN([C]=O)CBr + [CH2]C(C)(C)C	3.779
methyl	CCC(=O)N(C)CBr	[CH2]C + CN([C]=O)CBr	3.786
ethyl	CCCC(=O)N(C)CBr	[CH2]CC + CN([C]=O)CBr	3.800
isopropyl	CC(C)CC(=O)N(C)CBr	[CH2]C(C)C + CN([C]=O)CBr	3.812
trimethylsilyl	CN(CBr)C(=O)C[Si](C)(C)C	CN([C]=O)CBr + [CH2][Si](C)(C)C	3.821
H	CC(=O)N(C)CBr	[CH3] + CN([C]=O)CBr	3.825
carboxymethyl	CN(CBr)C(=O)CCC(=O)O	CN([C]=O)CBr + [CH2]CC(=O)O	3.855
benzyl	CN(CBr)C(=O)CCc1ccccc1	CN([C]=O)CBr + [CH2]Cc1ccccc1	3.856
dihydroxyboryl	CN(CBr)C(=O)CB(O)O	CN([C]=O)CBr + [CH2]B(O)O	3.858
aminomethyl	CN(CBr)C(=O)CCN	CN([C]=O)CBr + [CH2]CN	3.886
methylsulfonyl	CN(CBr)C(=O)CS(C)(=O)=O	CN([C]=O)CBr + [CH2]S(C)(=O)=O	3.893
hydroxymethyl	CN(CBr)C(=O)CCO	CN([C]=O)CBr + [CH2]CO	3.927

substituent	molecule	product	bond dissociation enthalpy (eV)
isopropyl	CC(C)N1CCC([N+](=O)[O-])CC1	CC(C)N1[CH]CC([N+](=O)[O-])CC1 + [H]	3.947
tert-butyl	CC(C)(C)N1CCC([N+](=O)[O-])CC1	CC(C)(C)N1[CH]CC([N+](=O)[O-])CC1 + [H]	3.953
phenyl	O=[N+]([O-])C1CCN(c2ccccc2)CC1	O=[N+]([O-])C1C[CH]N(c2ccccc2)CC1 + [H]	3.981
carbamoyl	NC(=O)N1CCC([N+](=O)[O-])CC1	NC(=O)N1[CH]CC([N+](=O)[O-])CC1 + [H]	3.986
H	O=[N+]([O-])C1CCNCC1	O=[N+]([O-])C1C[CH]NCC1 + [H]	3.986
ethyl	CCN1CCC([N+](=O)[O-])CC1	CCN1[CH]CC([N+](=O)[O-])CC1 + [H]	3.987
vinyl	C=CN1CCC([N+](=O)[O-])CC1	C=CN1[CH]CC([N+](=O)[O-])CC1 + [H]	3.988
aminomethyl	NCN1CCC([N+](=O)[O-])CC1	NCN1[CH]CC([N+](=O)[O-])CC1 + [H]	3.990
methyl	CN1CCC([N+](=O)[O-])CC1	CN1[CH]CC([N+](=O)[O-])CC1 + [H]	3.991
dimethylamino	CN(C)N1CCC([N+](=O)[O-])CC1	CN(C)N1[CH]CC([N+](=O)[O-])CC1 + [H]	3.993
benzyl	O=[N+]([O-])C1CCN(Cc2ccccc2)CC1	O=[N+]([O-])C1C[CH]N(Cc2ccccc2)CC1 + [H]	3.996
cyclopropyl	O=[N+]([O-])C1CCN(C2CC2)CC1	O=[N+]([O-])C1C[CH]N(C2CC2)CC1 + [H]	4.013
amino	NN1CCC([N+](=O)[O-])CC1	NN1[CH]CC([N+](=O)[O-])CC1 + [H]	4.021
hydroxymethyl	O=[N+]([O-])C1CCN(CO)CC1	O=[N+]([O-])C1C[CH]N(CO)CC1 + [H]	4.035
nitro	O=[N+]([O-])C1CCN([N+](=O)[O-])CC1	O=[N+]([O-])C1C[CH]N([N+](=O)[O-])CC1 + [H]	4.060
mercapto	O=[N+]([O-])C1CCN(S)CC1	O=[N+]([O-])C1C[CH]N(S)CC1 + [H]	4.066
acetyl	CC(=O)N1CCC([N+](=O)[O-])CC1	CC(=O)N1[CH]CC([N+](=O)[O-])CC1 + [H]	4.071
methylthio	CSN1CCC([N+](=O)[O-])CC1	CSN1[CH]CC([N+](=O)[O-])CC1 + [H]	4.071
formyl	O=CN1CCC([N+](=O)[O-])CC1	O=CN1[CH]CC([N+](=O)[O-])CC1 + [H]	4.077
acetamido	CC(=O)NN1CCC([N+](=O)[O-])CC1	CC(=O)NN1[CH]CC([N+](=O)[O-])CC1 + [H]	4.084
methoxycarbonyl	COC(=O)N1CCC([N+](=O)[O-])CC1	COC(=O)N1[CH]CC([N+](=O)[O-])CC1 + [H]	4.098
carboxy	O=C(O)N1CCC([N+](=O)[O-])CC1	O=C(O)N1[CH]CC([N+](=O)[O-])CC1 + [H]	4.098
methylsulfonyl	CS(=O)(=O)N1CCC([N+](=O)[O-])CC1	CS(=O)(=O)N1[CH]CC([N+](=O)[O-])CC1 + [H]	4.102
cyano	N#CN1CCC([N+](=O)[O-])CC1	N#CN1[CH]CC([N+](=O)[O-])CC1 + [H]	4.111
methoxy	CON1CCC([N+](=O)[O-])CC1	CON1[CH]CC([N+](=O)[O-])CC1 + [H]	4.123
hydroxy	O=[N+]([O-])C1CCN(O)CC1	O=[N+]([O-])C1C[CH]N(O)CC1 + [H]	4.132
acetoxy	CC(=O)ON1CCC([N+](=O)[O-])CC1	CC(=O)ON1[CH]CC([N+](=O)[O-])CC1 + [H]	4.146
ethynyl	C#CN1CCC([N+](=O)[O-])CC1	C#CN1[CH]CC([N+](=O)[O-])CC1 + [H]	4.151
trifluoromethyl	O=[N+]([O-])C1CCN(C(F)(F)F)CC1	O=[N+]([O-])C1C[CH]N(C(F)(F)F)CC1 + [H]	4.214

substituent	molecule	product	bond dissociation enthalpy (eV)
4-fluorophenyl	CC(=O)NCC(C(=O)O)c1ccc(F)cc1	[CH2]NC(C)=O + O=C(O)[CH]c1ccc(F)cc1	3.002
4-cyanophenyl	CC(=O)NCC(C(=O)O)c1ccc(C#N)cc1	[CH2]NC(C)=O + N#Cc1ccc([CH]C(=O)O)cc1	3.018
cyano	CC(=O)NCC(C#N)C(=O)O	[CH2]NC(C)=O + N#C[CH]C(=O)O	3.258
methyl	CC(=O)NCC(C)C(=O)O	[CH2]NC(C)=O + C[CH]C(=O)O	3.384
H	CC(=O)NCCC(=O)O	[CH2]NC(C)=O + [CH2]C(=O)O	3.559
difluoromethyl	CC(=O)NCC(C(=O)O)C(F)F	[CH2]NC(C)=O + O=C(O)[CH]C(F)F	3.562